## Conformers, computed (isolated molecules, atoms numbered as in the SMILES, hydrogens last, ±0.004 eV)

### C=Cc1ccnc([N+](=O)[O-])c1

conformer: shape | energy above the lowest (eV)
- 1: C1-C2-C3-C4 -179°; N6-C7-N8-O9 0° | 0.000
- 2: C1-C2-C3-C4 0°; N6-C7-N8-O9 179° | 0.005

### C#CC[C@@H]1C(=O)N[C@@H]1c1cccs1

- 1: C2-C3-C4-C5 176°; N7-C8-C9-C10 -27° | 0.000
- 2: C2-C3-C4-C5 180°; N7-C8-C9-C10 -23° | 0.000
- 3: C2-C3-C4-C5 -79°; N7-C8-C9-C10 163° | 0.052
- 4: C2-C3-C4-C5 -78°; N7-C8-C9-C10 -16° | 0.059
- 5: C2-C3-C4-C5 37°; N7-C8-C9-C10 -6° | 0.087

### CCOc1ncsc1F

- 1: C1-C2-O3-C4 179°; C2-O3-C4-N5 0° | 0.000
- 2: C1-C2-O3-C4 74°; C2-O3-C4-N5 14° | 0.010
- 3: C1-C2-O3-C4 -180°; C2-O3-C4-N5 180° | 0.078

### CCN(C)/C=C/OC(F)(F)F

- 1: C1-C2-N3-C4 67°; C2-N3-C5-C6 148°; C5-C6-O7-C8 -113°; C6-O7-C8-F9 -57° | 0.000
- 2: C1-C2-N3-C4 140°; C2-N3-C5-C6 5°; C5-C6-O7-C8 -116°; C6-O7-C8-F9 -177° | 0.065
- 3: C1-C2-N3-C4 68°; C2-N3-C5-C6 -7°; C5-C6-O7-C8 171°; C6-O7-C8-F9 59° | 0.091
- 4: C1-C2-N3-C4 -66°; C2-N3-C5-C6 -144°; C5-C6-O7-C8 -13°; C6-O7-C8-F9 66° | 0.110
- 5: C1-C2-N3-C4 68°; C2-N3-C5-C6 -7°; C5-C6-O7-C8 -12°; C6-O7-C8-F9 66° | 0.172